Computed tautomeric equilibria (gas phase, 298.15 K, ±1.5 to 4 kJ/mol)

tautomer A	tautomer B	ΔH (A to B) (kJ/mol)	ΔG (A to B) (kJ/mol)	B at equilibrium (%)
CN(CC(=O)Oc1ccccc1)c1ncccc1Oc1ccco1	CN(C=C(O)Oc1ccccc1)c1ncccc1Oc1ccco1	89	89	<1
O=C(Nc1ncc[nH]1)c1ccc(C=NO)c2nnncc12	O=NC=c1ccc(C(O)=Nc2ncc[nH]2)c2c1=NNN=C2	122	125	<1
O=C(Nc1ncc[nH]1)c1ccc(C=NO)c2nnncc12	O=NC=C1C=CC(C(=O)Nc2ncc[nH]2)c2cnnnc21	140	142	<1
O=C(Nc1ncc[nH]1)c1ccc(C=NO)c2nnncc12	O=C(Nc1ncc[nH]1)C1C=CC(=C=NO)c2nnncc21	154	154	<1
O=C(Nc1ncc[nH]1)c1ccc(C=NO)c2nnncc12	O=NC=c1ccc(=C(O)N=c2[nH]cc[nH]2)c2cnnnc12	190	193	<1
NC(=O)CC(S)=NO	NC(O)=CC(S)N=O	169	170	<1
NC(=O)CC(S)=NO	NC(O)=CC(=S)NO	36	38	<1
NC(=O)CC(S)=NO	N=C(O)C=C(S)NO	105	109	<1
NC(=O)CC(S)=NO	NC(O)=CC(S)=NO	64	64	<1
CC(C)COC(=O)C(C)N	CC(N)=C(O)OCC(C)C	106	106	<1
CC(C)COC(=O)C(C)N	C=C(N)C(O)OCC(C)C	96	97	<1
CC(C)COC(=O)C(C)N	CC(=N)C(O)OCC(C)C	76	77	<1